# Bond lengths and angles of CCOC(=O)[C@](C)(/C=N/O)COc1nc(C)cc(OC)n1, computed (gas phase, atoms numbered as in the SMILES, hydrogens last)

{"bond": "C1-C2", "length_angstrom": 1.511}
{"bond": "C2-O3", "length_angstrom": 1.443}
{"bond": "O3-C4", "length_angstrom": 1.335}
{"bond": "C4=O5", "length_angstrom": 1.205}
{"bond": "C4-C6", "length_angstrom": 1.528}
{"bond": "C6-C7", "length_angstrom": 1.528}
{"bond": "C6-C8", "length_angstrom": 1.502}
{"bond": "C8=N9", "length_angstrom": 1.272}
{"bond": "N9-O10", "length_angstrom": 1.403}
{"bond": "C6-C11", "length_angstrom": 1.528}
{"bond": "C11-O12", "length_angstrom": 1.429}
{"bond": "O12-C13", "length_angstrom": 1.339}
{"bond": "C13:N14", "length_angstrom": 1.316}
{"bond": "N14:C15", "length_angstrom": 1.353}
{"bond": "C15-C16", "length_angstrom": 1.494}
{"bond": "C15:C17", "length_angstrom": 1.374}
{"bond": "C17:C18", "length_angstrom": 1.403}
{"bond": "C18-O19", "length_angstrom": 1.334}
{"bond": "O19-C20", "length_angstrom": 1.430}
{"bond": "C18:N21", "length_angstrom": 1.317}
{"bond": "N21:C13", "length_angstrom": 1.339}

{"angle": "C1-C2-O3", "value_degrees": 110.5}
{"angle": "C2-O3-C4", "value_degrees": 115.6}
{"angle": "O3-C4-O5", "value_degrees": 124.5}
{"angle": "O3-C4-C6", "value_degrees": 112.8}
{"angle": "O5-C4-C6", "value_degrees": 122.8}
{"angle": "C4-C6-C7", "value_degrees": 108.3}
{"angle": "C4-C6-C8", "value_degrees": 111.5}
{"angle": "C4-C6-C11", "value_degrees": 106.2}
{"angle": "C7-C6-C8", "value_degrees": 112.9}
{"angle": "C7-C6-C11", "value_degrees": 108.4}
{"angle": "C8-C6-C11", "value_degrees": 109.3}
{"angle": "C6-C8-N9", "value_degrees": 119.7}
{"angle": "C8-N9-O10", "value_degrees": 110.3}
{"angle": "C6-C11-O12", "value_degrees": 106.6}